Geometry and vibrations, computed (isolated molecules, Å, at the energy minimum)

N=C(CCN)OCC=O, C5H10N2O2:

19
C5H10N2O2
O 1.3043 -0.3802 0.2877
C 0.6244 -2.0932 -1.2867
C 1.5181 -1.7055 -0.1356
C -0.1022 1.2870 1.1596
N -0.5784 -1.1608 1.3030
H -1.4574 0.4431 -1.0993
H 2.5543 -1.7634 -0.4708
H -0.9199 1.4154 1.8659
H 0.7377 -3.1408 -1.6173
H -2.0289 1.9128 -1.4736
H 0.7997 1.7451 1.5666
O -0.1422 -1.3450 -1.8362
H -1.4097 -0.8305 1.7792
H -0.6610 3.0097 0.0281
H 0.3949 1.8942 -0.8385
C -0.4655 1.9556 -0.1653
C 0.1445 -0.1772 0.9664
H 1.3648 -2.4188 0.6758
N -1.6775 1.3526 -0.7091

Frequencies (harmonic, cm-1): 37, 90, 114, 130, 158, 212, 286, 302, 349, 434, 437, 573, 695, 720, 787, 844, 861, 874, 888, 917, 944, 1043, 1095, 1114, 1120, 1160, 1183, 1224, 1301, 1344, 1362, 1383, 1405, 1411, 1431, 1463, 1476, 1514, 1676, 1720, 1797, 2938, 3013, 3055, 3062, 3088, 3108, 3125, 3496, 3539, 3583
Zero-point energy: 99.9 kcal/mol
Entropy at 298.15 K (vibrations below 60 cm^-1 counted as 60): 405.4 J/(mol K)
Rotational constants (GHz): 2.377, 1.299, 1.062

C[S@](=O)[C@H](Br)CCF, C4H8BrFOS:

16
C4H8BrFOS
H 1.8661 -0.4230 -0.9077
Br 0.8378 1.9939 0.5558
O -1.3911 -0.8855 -1.7613
F 1.0486 -1.5739 2.0773
H -0.5770 -0.0271 0.8988
H 2.6566 -1.9026 0.9189
H 2.4414 -0.2419 1.5219
C 1.9332 -1.1125 1.1107
H -2.7075 0.7023 0.0581
C -2.2613 1.3510 -0.6933
H 0.6719 -1.6686 -0.5256
H -2.9721 1.5398 -1.4934
S -0.8871 0.4701 -1.4407
C 0.0898 0.2634 0.0895
H -1.9168 2.2881 -0.2635
C 1.1675 -0.7736 -0.1454

Frequencies (harmonic, cm-1): 52, 64, 108, 152, 181, 200, 244, 278, 327, 347, 394, 503, 623, 698, 764, 868, 927, 953, 971, 1065, 1097, 1109, 1115, 1172, 1210, 1272, 1321, 1332, 1394, 1426, 1458, 1472, 1472, 1523, 3049, 3050, 3071, 3102, 3115, 3129, 3158, 3168
Zero-point energy: 75.7 kcal/mol
Entropy at 298.15 K (vibrations below 60 cm^-1 counted as 60): 422.3 J/(mol K)
Rotational constants (GHz): 1.205, 0.947, 0.605

C[S@](=O)[C@@H](Br)CCF, C4H8BrFOS:

16
C4H8BrFOS
H 1.4957 1.9580 -1.1979
H -0.8170 -3.1756 0.8793
H -0.8496 -2.0277 -0.4777
Br 2.2869 -0.1356 0.7874
H 0.2999 1.1880 1.4209
H 0.1670 -0.1554 -1.3193
H -1.2050 0.6701 -0.5581
C 0.4075 1.9494 -1.1480
S -0.5285 -0.9860 1.6389
H -0.0053 2.1609 -2.1327
C 0.4011 0.3249 0.7663
H 0.7202 -2.5115 0.2659
F 0.0203 2.9748 -0.2972
C -0.3339 -2.3078 0.4377
O -1.9446 -0.5601 1.5553
C -0.1147 0.6334 -0.6208

Frequencies (harmonic, cm-1): 52, 73, 114, 162, 171, 200, 231, 268, 337, 346, 434, 504, 611, 683, 764, 871, 930, 949, 970, 1068, 1100, 1112, 1117, 1187, 1232, 1270, 1323, 1330, 1394, 1426, 1458, 1468, 1478, 1523, 3045, 3054, 3066, 3102, 3119, 3124, 3160, 3167
Zero-point energy: 75.8 kcal/mol
Entropy at 298.15 K (vibrations below 60 cm^-1 counted as 60): 420.9 J/(mol K)
Rotational constants (GHz): 1.144, 0.979, 0.611

COc1ccc(C(C)(C)CC(=O)O)c(S(C)(=O)=O)c1, C13H18O5S:

37
C13H18O5S
H -2.4745 -2.2437 -1.3339
O 3.0817 -1.8917 -0.0448
C 1.7276 -2.1596 2.1300
O 0.8574 -2.9388 -0.1976
S 1.7122 -1.9386 0.3747
C -1.5942 -0.7968 -2.5779
C 2.6287 4.2217 0.1371
H -1.6471 -1.0299 -4.4278
O -1.5366 0.4015 -2.6859
C -1.5873 -1.6057 -1.3114
C -0.3356 0.1054 0.0986
H 2.1100 4.4887 -0.7848
H 0.7174 -2.0988 2.5212
O -1.6686 -1.6081 -3.6552
O 2.8800 2.8297 0.1965
C 0.4795 2.4360 0.1012
H 2.1478 -3.1496 2.2960
H 3.0833 0.3212 0.2566
H 3.6010 4.7011 0.1584
H -2.9866 0.7005 -0.7652
C 1.7970 2.0158 0.1691
H 2.0404 4.5520 0.9947
C -1.6561 -1.7902 1.1748
H -0.7343 -2.2784 -1.3653
H -0.8884 -2.5538 1.1281
C -1.5780 -0.8032 -0.0002
H -2.9637 0.5522 1.0026
C 1.0287 -0.2887 0.1879
H 0.2180 3.4819 0.0603
H 2.3647 -1.3943 2.5636
H -1.5389 1.8640 -0.0312
H -2.6212 -2.2978 1.1541
H -3.7161 -0.6967 0.0178
C 2.0566 0.6513 0.2141
H -1.5861 -1.2500 2.1202
C -0.5357 1.4862 0.0603
C -2.8831 0.0051 0.0631

Frequencies (harmonic, cm-1): 30, 40, 48, 76, 88, 101, 145, 163, 185, 189, 205, 222, 227, 257, 269, 280, 291, 297, 339, 345, 360, 377, 388, 398, 448, 456, 490, 517, 527, 555, 559, 582, 612, 648, 655, 677, 703, 739, 780, 836, 861, 887, 898, 917, 952, 960, 968, 978, 979, 1008, 1043, 1063, 1088, 1131, 1136, 1170, 1183, 1183, 1197, 1216, 1221, 1252, 1271, 1303, 1312, 1320, 1339, 1350, 1364, 1397, 1409, 1429, 1433, 1457, 1466, 1469, 1478, 1495, 1507, 1510, 1516, 1517, 1526, 1548, 1612, 1654, 1810, 3024, 3035, 3040, 3050, 3063, 3093, 3099, 3109, 3131, 3145, 3163, 3167, 3178, 3186, 3216, 3222, 3252, 3772
Zero-point energy: 188.5 kcal/mol
Entropy at 298.15 K (vibrations below 60 cm^-1 counted as 60): 589.2 J/(mol K)
Rotational constants (GHz): 0.401, 0.297, 0.222

CC[C@](N)(O)Cc1ccc(OC)cc1, C11H17NO2:

31
C11H17NO2
O -2.7855 -2.9923 -1.0028
H 0.6936 0.4362 1.5982
C 1.5181 2.0751 2.7211
C 1.4479 1.2148 1.4674
H -0.8486 1.8529 0.4102
H -3.1425 -0.6278 -1.8044
H -2.1397 -4.2519 0.5145
N 2.0393 3.0609 0.0043
H 1.9844 3.7120 0.7765
H -0.1945 -3.2874 -0.2039
O -0.2120 2.5713 0.3354
C -2.4619 -4.2840 -0.5278
C 1.0959 1.9953 0.2023
C -1.7897 -2.0664 -0.9915
H 0.9778 1.7472 -1.9111
C 0.4502 -1.2833 -0.5940
H 1.4594 -1.4875 -0.2598
H 1.7851 3.5775 -0.8283
H -1.4570 1.1862 -1.8700
C -2.1321 -0.7976 -1.4605
H 2.4026 0.7121 1.3037
C -0.4899 -2.3125 -0.5595
H 1.6350 1.4504 3.6051
H 2.1492 0.6924 -1.1277
C 0.1282 -0.0094 -1.0496
H -3.3719 -4.8688 -0.6076
C 1.1418 1.0998 -1.0467
H 0.6095 2.6633 2.8388
H -1.6794 -4.7435 -1.1339
H 2.3693 2.7547 2.6912
C -1.1827 0.2104 -1.4899

Frequencies (harmonic, cm-1): 44, 48, 75, 98, 118, 175, 200, 228, 256, 269, 288, 324, 333, 360, 377, 392, 417, 430, 462, 489, 524, 557, 618, 647, 722, 760, 780, 797, 828, 846, 863, 888, 901, 952, 982, 992, 1010, 1032, 1039, 1083, 1087, 1120, 1144, 1157, 1183, 1197, 1213, 1228, 1237, 1289, 1302, 1315, 1324, 1336, 1356, 1402, 1415, 1420, 1454, 1480, 1482, 1490, 1507, 1510, 1518, 1523, 1555, 1626, 1664, 1672, 3022, 3039, 3042, 3044, 3084, 3089, 3102, 3116, 3127, 3158, 3174, 3176, 3204, 3219, 3506, 3586, 3786
Zero-point energy: 168.5 kcal/mol
Entropy at 298.15 K (vibrations below 60 cm^-1 counted as 60): 495.6 J/(mol K)
Rotational constants (GHz): 1.581, 0.321, 0.302

CC(=O)C/C=C/N(C)C[C@H]1CO1, C9H15NO2:

27
C9H15NO2
C 0.0708 -0.1977 -1.3862
H -0.9593 -3.7655 -3.0575
H 2.1995 0.8416 0.3260
H -1.9230 -0.2523 -2.1420
H 0.4840 0.1709 3.0677
H 0.2946 2.3422 4.2543
H 2.4147 -0.1623 1.7661
H -1.0900 0.3008 2.2736
H -2.3850 -2.8085 -2.5998
C -1.2961 -2.8634 -2.5571
N 0.4796 -0.1951 1.0214
H -0.2437 2.4924 1.1901
C -0.7148 -1.6492 -3.2343
C -0.9020 -0.3193 -2.5242
H 2.2328 -0.9261 0.1767
H 1.1210 -0.1651 -1.6438
O -0.1079 -1.7245 -4.2800
H -1.3874 -0.1896 0.1238
C 1.9086 -0.0989 0.8064
H -1.0118 -2.8819 -1.5056
O 1.4393 2.5150 2.4722
H -0.7445 0.4672 -3.2613
C 0.3083 2.8306 3.2875
C -0.3257 -0.1801 -0.1038
C 0.1535 2.0195 2.0828
H 0.0116 3.8707 3.2751
C -0.0269 0.5286 2.1719

Frequencies (harmonic, cm-1): 30, 37, 44, 67, 87, 116, 130, 191, 234, 246, 285, 328, 340, 363, 402, 474, 485, 533, 571, 639, 791, 791, 829, 852, 873, 913, 950, 967, 977, 999, 1039, 1097, 1103, 1105, 1136, 1155, 1160, 1169, 1176, 1247, 1253, 1278, 1287, 1304, 1327, 1353, 1388, 1393, 1410, 1454, 1462, 1470, 1476, 1478, 1486, 1492, 1521, 1534, 1704, 1771, 3000, 3038, 3039, 3044, 3088, 3091, 3104, 3112, 3115, 3132, 3140, 3141, 3164, 3187, 3208
Zero-point energy: 144.9 kcal/mol
Entropy at 298.15 K (vibrations below 60 cm^-1 counted as 60): 491.0 J/(mol K)
Rotational constants (GHz): 2.597, 0.321, 0.320